# Bond strengths, calculated (isolated molecules, 298.15 K, ±0.5 kcal/mol)

## CC(=O)OC=CCC1CC1

bond: radicals formed | bond dissociation enthalpy (kcal/mol)
- C-H: CC(=O)O[C]=CCC1CC1 + hydrogen atom, [H] | 114.1
- C-H: CC(=O)OC=[C]CC1CC1 + hydrogen atom, [H] | 110.9
- C-H: CC(=O)OC=CCC1[CH]C1 + hydrogen atom, [H] | 108.9
- C-H: CC(=O)OC=CC[C]1CC1 + hydrogen atom, [H] | 106.6
- C-C: [CH]=COC(C)=O + [CH2]C1CC1 | 100.6
- C-O: CC([O])=O + [CH]=CCC1CC1 | 100.3
- C-H: [CH2]C(=O)OC=CCC1CC1 + hydrogen atom, [H] | 98.3
- C-C: methyl radical, [CH3] + O=[C]OC=CCC1CC1 | 95.2
- C-H: CC(=O)OC=C[CH]C1CC1 + hydrogen atom, [H] | 83.2
- C-C: [CH2]C=COC(C)=O + [CH]1CC1 | 82.8
- C-O: acetyl radical, C[C]=O + [O]C=CCC1CC1 | 73.1

## CC(=O)OC=CCCC#N

- C-C: [CH2]CC=COC(C)=O + [C]#N | 121.9
- C-H: CC(=O)O[C]=CCCC#N + hydrogen atom, [H] | 112.8
- C-H: CC(=O)OC=[C]CCC#N + hydrogen atom, [H] | 112.4
- C-C: [CH]=COC(C)=O + [CH2]CC#N | 105.2
- C-O: CC([O])=O + [CH]=CCCC#N | 100.7
- C-H: [CH2]C(=O)OC=CCCC#N + hydrogen atom, [H] | 98.9
- C-C: methyl radical, [CH3] + N#CCCC=CO[C]=O | 95.4
- C-H: CC(=O)OC=CC[CH]C#N + hydrogen atom, [H] | 93.3
- C-H: CC(=O)OC=C[CH]CC#N + hydrogen atom, [H] | 86.3
- C-O: acetyl radical, C[C]=O + N#CCCC=C[O] | 74.6
- C-C: [CH2]C=COC(C)=O + [CH2]C#N | 68.2

## CC(=O)OC=CCCN

- C-H: CC(=O)O[C]=CCCN + hydrogen atom, [H] | 112.4
- C-H: CC(=O)OC=[C]CCN + hydrogen atom, [H] | 111.0
- C-C: [CH]=COC(C)=O + [CH2]CN | 104.3
- C-O: CC([O])=O + [CH]=CCCN | 100.5
- N-H: CC(=O)OC=CCC[NH] + hydrogen atom, [H] | 100.3
- C-H: [CH2]C(=O)OC=CCCN + hydrogen atom, [H] | 98.3
- C-C: methyl radical, [CH3] + NCCC=CO[C]=O | 94.6
- C-H: CC(=O)OC=CC[CH]N + hydrogen atom, [H] | 92.0
- C-N: [CH2]CC=COC(C)=O + amino radical, [NH2] | 86.6
- C-H: CC(=O)OC=C[CH]CN + hydrogen atom, [H] | 86.4
- C-O: acetyl radical, C[C]=O + NCCC=C[O] | 73.5
- C-C: [CH2]C=COC(C)=O + [CH2]N | 67.2

## CC(=O)OCC=CC(=O)O

- C-H: CC(=O)OCC=[C]C(=O)O + hydrogen atom, [H] | 114.0
- C-H: CC(=O)OC[C]=CC(=O)O + hydrogen atom, [H] | 111.1
- O-H: CC(=O)OCC=CC([O])=O + hydrogen atom, [H] | 109.8
- C-O: CC(=O)OCC=C[C]=O + hydroxyl radical, [OH] | 109.0
- C-C: [CH]=CCOC(C)=O + O=[C]O | 105.4
- C-C: [CH2]OC(C)=O + [CH]=CC(=O)O | 101.7
- C-O: acetyl radical, C[C]=O + [O]CC=CC(=O)O | 99.9
- C-H: [CH2]C(=O)OCC=CC(=O)O + hydrogen atom, [H] | 98.5
- C-C: methyl radical, [CH3] + O=[C]OCC=CC(=O)O | 95.1
- C-H: CC(=O)O[CH]C=CC(=O)O + hydrogen atom, [H] | 80.6
- C-O: CC([O])=O + [CH2]C=CC(=O)O | 71.4

## CC(=O)OCC=CC(C)(C)C

- C-H: CC(=O)OC[C]=CC(C)(C)C + hydrogen atom, [H] | 109.6
- C-H: CC(=O)OCC=[C]C(C)(C)C + hydrogen atom, [H] | 108.3
- C-H: [CH2]C(C)(C)C=CCOC(C)=O + hydrogen atom, [H] | 102.6
- C-O: acetyl radical, C[C]=O + CC(C)(C)C=CC[O] | 100.1
- C-C: [CH2]OC(C)=O + [CH]=CC(C)(C)C | 99.9
- C-C: [CH]=CCOC(C)=O + tert-butyl radical, C[C](C)C | 98.7
- C-H: [CH2]C(=O)OCC=CC(C)(C)C + hydrogen atom, [H] | 98.6
- C-C: methyl radical, [CH3] + CC(C)(C)C=CCO[C]=O | 93.5
- C-H: CC(=O)O[CH]C=CC(C)(C)C + hydrogen atom, [H] | 84.0
- C-O: CC([O])=O + [CH2]C=CC(C)(C)C | 74.4
- C-C: C[C](C)C=CCOC(C)=O + methyl radical, [CH3] | 73.1

## CC(=O)OCC=CC(C)C

- C-H: CC(=O)OC[C]=CC(C)C + hydrogen atom, [H] | 109.7
- C-H: CC(=O)OCC=[C]C(C)C + hydrogen atom, [H] | 108.3
- C-H: [CH2]C(C)C=CCOC(C)=O + hydrogen atom, [H] | 102.0
- C-C: [CH2]OC(C)=O + [CH]=CC(C)C | 100.2
- C-O: acetyl radical, C[C]=O + CC(C)C=CC[O] | 100.1
- C-C: [CH]=CCOC(C)=O + isopropyl radical, C[CH]C | 100.0
- C-H: [CH2]C(=O)OCC=CC(C)C + hydrogen atom, [H] | 98.5
- C-C: methyl radical, [CH3] + CC(C)C=CCO[C]=O | 93.9
- C-H: CC(=O)O[CH]C=CC(C)C + hydrogen atom, [H] | 83.8
- C-H: C[C](C)C=CCOC(C)=O + hydrogen atom, [H] | 82.9
- C-C: C[CH]C=CCOC(C)=O + methyl radical, [CH3] | 74.4
- C-O: CC([O])=O + [CH2]C=CC(C)C | 74.1

## CC(=O)OCC=CC(F)(F)F

- C-F: CC(=O)OCC=C[C](F)F + fluorine atom, [F] | 116.7
- C-H: CC(=O)OCC=[C]C(F)(F)F + hydrogen atom, [H] | 114.6
- C-H: CC(=O)OC[C]=CC(F)(F)F + hydrogen atom, [H] | 112.0
- C-C: [CH]=CCOC(C)=O + F[C](F)F | 110.0
- C-C: [CH2]OC(C)=O + [CH]=CC(F)(F)F | 101.9
- C-O: acetyl radical, C[C]=O + [O]CC=CC(F)(F)F | 99.9
- C-H: [CH2]C(=O)OCC=CC(F)(F)F + hydrogen atom, [H] | 98.6
- C-C: methyl radical, [CH3] + O=[C]OCC=CC(F)(F)F | 95.4
- C-H: CC(=O)O[CH]C=CC(F)(F)F + hydrogen atom, [H] | 83.2
- C-O: CC([O])=O + [CH2]C=CC(F)(F)F | 73.9

## CC(=O)OCC=CC1CC1

- C-C: [CH]=CCOC(C)=O + [CH]1CC1 | 111.8
- C-H: CC(=O)OC[C]=CC1CC1 + hydrogen atom, [H] | 110.7
- C-H: CC(=O)OCC=CC1[CH]C1 + hydrogen atom, [H] | 108.6
- C-H: CC(=O)OCC=[C]C1CC1 + hydrogen atom, [H] | 108.1
- C-O: acetyl radical, C[C]=O + [O]CC=CC1CC1 | 101.4
- C-C: [CH2]OC(C)=O + [CH]=CC1CC1 | 100.8
- C-H: [CH2]C(=O)OCC=CC1CC1 + hydrogen atom, [H] | 99.4
- C-H: CC(=O)OCC=C[C]1CC1 + hydrogen atom, [H] | 96.0
- C-C: methyl radical, [CH3] + O=[C]OCC=CC1CC1 | 93.8
- C-H: CC(=O)O[CH]C=CC1CC1 + hydrogen atom, [H] | 83.7
- C-O: CC([O])=O + [CH2]C=CC1CC1 | 73.1